# Conformers (calculated, gas phase, atoms numbered as in the SMILES, hydrogens last, ±0.4 kJ/mol)

## CC(=O)[C@H]1CCC[C@@H]2CNC[C@H]21

conformer: shape, relative energy (kJ/mol)
- 1: C1-C2-C4-C5 133°; C2 on C4 axial; C9 on C8 equatorial; C11 on C12 equatorial, 0.00
- 2: C1-C2-C4-C5 84°; C2 on C4 axial; C9 on C8 equatorial; C11 on C12 equatorial, 0.04
- 3: C1-C2-C4-C5 -25°; C2 on C4 axial; C9 on C8 equatorial; C11 on C12 equatorial, 11.18
- 4: C1-C2-C4-C5 145°, 18.60
- 5: C1-C2-C4-C5 -49°, 25.10

## CC(=O)[C@H]1CCC[C@@H]2CNC[C@@H]21

- 1: C1-C2-C4-C5 74°; C2 on C4 axial; C9 on C8 equatorial; C11 on C12 axial, 0.00
- 2: C1-C2-C4-C5 156°; C2 on C4 axial; C9 on C8 equatorial; C11 on C12 axial, 3.44
- 3: C1-C2-C4-C5 88°, 4.74
- 4: C1-C2-C4-C5 69°, 7.65
- 5: C1-C2-C4-C5 -40°, 9.71

## C/N=C(/COC(F)(F)F)C(C)C

- 1: N2-C3-C4-O5 -126°; C3-C4-O5-C6 -177°; C4-O5-C6-F7 -60°; N2-C3-C10-C11 -145°, 0.00
- 2: N2-C3-C4-O5 -131°; C3-C4-O5-C6 89°; C4-O5-C6-F7 -178°; N2-C3-C10-C11 -144°, 1.54
- 3: N2-C3-C4-O5 -104°; C3-C4-O5-C6 -170°; C4-O5-C6-F7 64°; N2-C3-C10-C11 -92°, 4.08
- 4: N2-C3-C4-O5 129°; C3-C4-O5-C6 167°; C4-O5-C6-F7 -63°; N2-C3-C10-C11 54°, 8.49
- 5: N2-C3-C4-O5 -13°; C3-C4-O5-C6 -94°; C4-O5-C6-F7 -69°; N2-C3-C10-C11 -140°, 11.49

## C/N=C(\COC(F)(F)F)C(C)C

- 1: N2-C3-C4-O5 165°; C3-C4-O5-C6 167°; C4-O5-C6-F7 -64°; N2-C3-C10-C11 -15°, 0.00
- 2: N2-C3-C4-O5 -57°; C3-C4-O5-C6 -82°; C4-O5-C6-F7 -62°; N2-C3-C10-C11 -110°, 3.29
- 3: N2-C3-C4-O5 -48°; C3-C4-O5-C6 -78°; C4-O5-C6-F7 64°; N2-C3-C10-C11 -15°, 4.97
- 4: N2-C3-C4-O5 -80°; C3-C4-O5-C6 174°; C4-O5-C6-F7 178°; N2-C3-C10-C11 -112°, 5.01

## COS(=O)(=O)OCN(C)C

- 1: C1-O2-S3-O4 174°; O2-S3-O6-C7 -73°; S3-O6-C7-N8 171°; O6-C7-N8-C9 66°, 0.00
- 2: C1-O2-S3-O4 63°; O2-S3-O6-C7 -71°; S3-O6-C7-N8 -156°; O6-C7-N8-C9 67°, 3.65
- 3: C1-O2-S3-O4 -69°; O2-S3-O6-C7 -74°; S3-O6-C7-N8 176°; O6-C7-N8-C9 66°, 3.90
- 4: C1-O2-S3-O4 173°; O2-S3-O6-C7 179°; S3-O6-C7-N8 -178°; O6-C7-N8-C9 67°, 6.14
- 5: C1-O2-S3-O4 65°; O2-S3-O6-C7 -179°; S3-O6-C7-N8 -179°; O6-C7-N8-C9 -66°, 12.52

## CO[C@H]1[C@H](NC(C)=O)C[C@]1(C)F

- 1: C1-O2-C3-C4 72°; C3-C4-N5-C6 103°; C4-N5-C6-C7 179°, 0.00
- 2: C1-O2-C3-C4 172°; C3-C4-N5-C6 -55°; C4-N5-C6-C7 -178°, 4.42
- 3: C1-O2-C3-C4 176°; C3-C4-N5-C6 -178°; C4-N5-C6-C7 -174°, 4.42
- 4: C1-O2-C3-C4 176°; C3-C4-N5-C6 -172°; C4-N5-C6-C7 -177°, 4.73
- 5: C1-O2-C3-C4 84°; C3-C4-N5-C6 -53°; C4-N5-C6-C7 -180°, 8.57